Distorted molecules: calculated positions (pm) and forces (nN, ±0.014); atoms in the order of the SMILES, hydrogens last

**COC(=O)[C@H](O)/C=C/c1ccncc1**

Energy above the relaxed shape: 75 zJ

25
positions, forces
C 112.2 294.4 286.2 1.111 2.164 0.487
O 15.9 203.7 236.2 -1.155 -0.409 -0.574
C 33.7 74.6 267.7 1.174 1.552 0.016
O 126.2 35.8 334.1 -0.029 -0.540 0.225
C -70.2 -15.9 207.9 -0.875 0.105 -0.576
O -48.2 -146.2 251.6 0.940 -0.182 0.742
C -67.5 -4.4 56.2 0.012 -1.216 2.674
C -40.6 -106.8 -21.6 0.795 -3.080 -1.706
C -36.0 -107.4 -168.9 0.952 0.259 -1.289
C -70.3 5.0 -247.6 -0.781 0.170 6.377
C -60.7 0.5 -378.3 0.485 -0.726 -8.087
N -17.1 -109.7 -450.4 -1.103 2.947 1.117
C 18.4 -212.8 -376.3 0.540 -0.523 -3.944
C 14.2 -217.6 -242.3 -0.913 0.390 6.210
H 118.8 288.0 394.9 -0.158 -0.127 -0.118
H 82.2 400.4 259.6 0.255 -2.443 0.094
H 212.3 271.9 246.8 -0.676 0.138 -0.033
H -168.0 20.1 245.0 0.377 -0.188 -0.346
H 34.5 -142.5 303.8 -0.815 -0.180 -0.475
H -90.7 88.9 18.4 -0.640 2.839 -1.121
H -17.3 -204.6 22.1 -0.204 0.766 0.137
H -107.5 94.9 -198.7 0.126 -0.285 -0.235
H -90.8 86.8 -441.8 0.508 -1.158 0.938
H 53.5 -296.2 -434.8 0.215 -0.593 0.141
H 46.2 -305.3 -185.2 -0.140 0.323 -0.648

**S=C(Nc1ccco1)NC1CC1**

Energy above the relaxed shape: 55 zJ

22
positions, forces
S -89.9 87.0 265.6 -0.128 0.390 -1.591
C -69.0 73.3 98.5 0.317 -0.624 1.862
N -2.2 -29.5 41.5 -0.308 0.397 -1.289
C 55.0 -139.8 99.6 1.742 -1.216 1.477
C 75.9 -188.4 226.3 -0.913 0.960 -0.615
C 147.8 -311.2 208.7 -0.653 1.529 -2.087
C 167.2 -325.3 74.6 2.042 -2.347 0.382
O 117.8 -220.7 8.7 -2.018 1.866 -1.324
N -115.8 164.7 9.3 -0.588 1.307 3.600
C -123.0 146.6 -127.3 -0.344 -1.014 -3.217
C 2.1 167.7 -213.9 0.721 0.769 3.730
C -106.0 266.8 -212.5 -1.253 2.707 -1.636
H 6.3 -26.9 -59.2 0.071 -0.072 0.059
H 40.5 -137.4 315.2 0.291 -0.675 -0.333
H 181.2 -373.5 284.6 0.717 -1.660 1.662
H 219.4 -399.1 9.7 -0.913 1.147 1.447
H -174.2 235.1 55.4 0.652 -0.741 -0.736
H -191.5 69.8 -163.5 0.064 0.249 0.105
H 91.0 190.8 -155.5 -0.183 0.018 -0.435
H 16.3 107.3 -296.2 0.279 -1.863 -2.470
H -166.1 281.1 -306.1 0.829 -0.448 1.939
H -83.5 359.5 -158.2 -0.423 -0.679 -0.534

**CN(C)[C@H]1C(=O)NC(=O)[C@H]1CC(=O)O**

Energy above the relaxed shape: 307 zJ

26
positions, forces
C 124.6 51.3 213.0 -0.092 6.842 0.481
N 41.1 50.5 101.9 -4.524 3.702 -2.686
C -89.0 116.4 132.4 1.311 -8.549 -4.445
C 28.3 -69.4 34.8 1.716 -8.443 -0.250
C -72.4 -175.6 108.7 2.786 6.471 -5.435
O -63.7 -213.2 217.7 0.709 -3.330 7.137
N -178.4 -181.8 28.7 -4.425 -1.120 -4.565
C -161.4 -125.0 -102.7 -1.649 -1.229 1.152
O -245.3 -117.5 -189.1 -0.032 -0.359 1.057
C -21.3 -83.0 -113.0 0.046 6.468 3.195
C -3.7 49.7 -190.7 0.362 -3.680 1.493
C 142.1 78.9 -200.9 -4.709 3.659 -0.224
O 227.6 6.0 -169.0 4.188 -2.460 0.471
O 156.1 207.5 -241.1 2.884 -0.269 -0.067
H 218.2 24.6 183.3 4.299 -2.007 -0.878
H 136.4 164.4 233.0 -0.243 -2.745 0.910
H 88.8 -2.2 294.4 -0.866 -1.528 2.871
H -145.6 61.2 199.5 -1.273 -1.809 3.370
H -153.9 110.9 48.9 -0.540 0.250 -2.212
H -84.8 209.2 159.0 1.495 8.772 2.735
H 127.5 -124.3 40.3 -1.450 1.419 -0.100
H -261.3 -238.1 49.7 0.676 0.661 -0.092
H 30.6 -158.0 -160.8 2.129 -2.697 -1.477
H -56.0 128.1 -142.2 -0.522 1.285 0.340
H -46.1 28.7 -284.2 -0.877 0.506 -2.555
H 253.5 222.7 -239.3 -1.398 0.191 -0.225